Bonds broken and formed, calculated (isolated molecules, 298.15 K, bond dissociation enthalpies in kJ/mol, ±2 kJ/mol):

CC1CCCC(F)C1 + OO -> O + CC1CCC(O)C(F)C1; broken H-C in CC1CCCC(F)C1 418.9, O-O in OO 209.5; formed H-O in O 496.4, C-O in CC1CCC(O)C(F)C1 408.1; ΔH 628.4 - 904.5 = -276.1 kJ/mol

CC(=N)P(C)C + F -> CF + CP(C)C=N; broken C-C in CC(=N)P(C)C 345.3, F-H in F 570.3; formed C-F in CF 461.5, C-H in CP(C)C=N 379.0; ΔH 915.6 - 840.5 = 75.1 kJ/mol